Acidities of N#CCC1CC1C(=O)O (computed, isolated molecules, 298.15 K, from a machine-learned potential, ±2 kJ/mol)

| ion formed | atom | deprotonation enthalpy (kJ/mol) |
| --- | --- | --- |
| N#CCC1CC1C(=O)[O-] | O | 1401.9 |
| N#CCC1C[C-]1C(=O)O | C | 1544.1 |